## Tautomers, calculated (gas phase, 298.15 K, ±0.4 kcal/mol)

tautomer A	tautomer B	ΔH (A to B) (kcal/mol)	ΔG (A to B) (kcal/mol)	B at equilibrium (%)
CP(C)(=O)CC[N+](=O)[O-]	CP(C)(=O)CC=[N+]([O-])O	9.6	9.3	<1
C=CC(N)C(=O)OCS	C=CC(=N)C(O)OCS	16.3	16.3	<1
C=CC(N)C(=O)OCS	C=CC(N)=C(O)OCS	15.6	16.1	<1
C=CC(F)OC=CS	C=CC(F)OCC=S	5.1	5.5	<1